Conformers (calculated, gas phase, atoms numbered as in the SMILES, hydrogens last, ±0.4 kJ/mol)

**COCc1cccnc1CC(C)=O**

conformer: shape, ΔE (kJ/mol)
1: C1-O2-C3-C4 166°; O2-C3-C4-C5 110°; N8-C9-C10-C11 -101°; C9-C10-C11-C12 36°, 0.0
2: C1-O2-C3-C4 -68°; O2-C3-C4-C5 123°; N8-C9-C10-C11 -96°; C9-C10-C11-C12 -161°, 1.1
3: C1-O2-C3-C4 -178°; O2-C3-C4-C5 -2°; N8-C9-C10-C11 92°; C9-C10-C11-C12 -80°, 2.5
4: C1-O2-C3-C4 -174°; O2-C3-C4-C5 -108°; N8-C9-C10-C11 -91°; C9-C10-C11-C12 79°, 3.2
5: C1-O2-C3-C4 -68°; O2-C3-C4-C5 111°; N8-C9-C10-C11 88°; C9-C10-C11-C12 -87°, 4.3

**COCc1cccnc1CO**

1: C1-O2-C3-C4 -67°; O2-C3-C4-C5 120°; N8-C9-C10-O11 13°; C9-C10-O11-H22 -13°; hydrogen bond O11-H···N8 1.98 Å, 0.0
2: C1-O2-C3-C4 -177°; O2-C3-C4-C5 -117°; N8-C9-C10-O11 -14°; C9-C10-O11-H22 14°; hydrogen bond O11-H···N8 1.99 Å, 0.4
3: C1-O2-C3-C4 77°; O2-C3-C4-C5 21°; N8-C9-C10-O11 3°; C9-C10-O11-H22 -3°; hydrogen bond O11-H···N8 1.96 Å, 0.8
4: C1-O2-C3-C4 66°; O2-C3-C4-C5 -132°; N8-C9-C10-O11 -146°; C9-C10-O11-H22 -81°; hydrogen bond O11-H···O2 1.97 Å, 6.5

**COCc1cccnc1F**

1: C1-O2-C3-C4 180°; O2-C3-C4-C5 0°, 0.0
2: C1-O2-C3-C4 -75°; O2-C3-C4-C5 -25°, 3.0
3: C1-O2-C3-C4 -69°; O2-C3-C4-C5 105°, 6.8

**COCc1cccnc1P(C)C**

1: C1-O2-C3-C4 -169°; O2-C3-C4-C5 -113°; N8-C9-P10-C11 -23°, 0.0
2: C1-O2-C3-C4 180°; O2-C3-C4-C5 0°; N8-C9-P10-C11 51°, 1.8
3: C1-O2-C3-C4 -68°; O2-C3-C4-C5 109°; N8-C9-P10-C11 16°, 3.0
4: C1-O2-C3-C4 -76°; O2-C3-C4-C5 -29°; N8-C9-P10-C11 46°, 5.0